Distorted molecules: computed positions (Å), displacements from the relaxed shape (Å), forces (eV/Å, ±0.009) and work on the way back, half of force times distance (eV); atoms in the order of the SMILES, hydrogens last

O=C(CC1CCC1)C(=O)C[N+](=O)[O-]:

atom x y z dx dy dz Fx Fy Fz work
O1 2.004 0.690 -1.063 -0.015 0.027 -0.069 2.423 1.558 0.959 0.030
C2 1.067 -0.015 -1.141 0.036 0.003 0.021 -2.431 -0.200 -3.106 0.077
C3 0.834 -1.311 -0.571 0.127 -0.037 -0.150 -2.047 -1.708 4.752 0.455
C4 -0.289 -1.018 0.615 0.029 -0.053 -0.052 -3.905 -0.517 -1.153 0.013
C5 0.151 -0.251 1.790 0.046 -0.186 -0.060 2.323 6.160 1.866 0.575
C6 -0.650 -0.975 2.783 0.086 0.001 0.012 -1.426 -2.606 -2.257 0.076
C7 -0.998 -2.086 1.658 -0.350 -0.011 -0.029 27.613 25.850 5.564 5.055
C8 -0.043 0.440 -2.249 -0.068 -0.016 -0.031 5.274 3.453 4.825 0.282
O9 -0.743 -0.363 -2.657 0.003 -0.062 0.095 -3.858 -2.698 -2.946 0.062
C10 0.217 1.959 -2.635 0.077 0.046 -0.009 -3.080 -0.298 -3.773 0.108
N11 -0.236 2.942 -1.541 -0.178 0.162 -0.112 6.109 -0.851 2.010 0.725
O12 -0.666 2.402 -0.540 -0.003 0.124 -0.050 -2.406 -0.714 0.239 0.047
O13 0.453 3.971 -1.418 0.094 0.052 0.062 -1.382 0.363 -1.556 0.104
H14 0.398 -2.121 -1.113 0.100 -0.112 0.002 -0.188 0.074 -1.170 0.015
H15 1.611 -1.760 0.067 -0.014 -0.107 0.042 0.350 0.587 -0.627 0.047
H16 -1.310 -0.531 0.297 -0.073 0.053 0.076 2.186 -0.372 -0.613 0.113
H17 -0.286 0.936 1.953 -0.145 -0.055 0.156 1.558 -2.808 -1.317 0.138
H18 1.300 -0.088 1.935 0.129 0.089 -0.117 -1.996 -0.873 -0.151 0.159
H19 -0.429 -1.156 3.776 -0.086 0.050 0.019 1.335 -1.120 1.676 0.069
H20 -1.552 -0.549 2.851 0.202 0.054 -0.019 -3.316 2.562 0.461 0.270
H21 -1.417 -2.702 1.563 0.106 -0.007 0.062 -19.654 -26.617 -4.236 1.080
H22 0.266 -2.678 2.049 0.047 0.038 0.198 -3.121 0.517 -1.410 0.203
H23 -0.746 2.120 -3.329 -0.095 -0.041 -0.002 2.666 -0.244 0.356 0.122
H24 1.316 2.056 -3.146 0.199 -0.097 -0.112 -3.025 0.501 1.606 0.415

Sum of the work: 10.241 eV. Energy above the relaxed shape: 10.245 eV

COc1ccc(/C=C/SC)cc1:

atom x y z dx dy dz Fx Fy Fz work
C1 0.860 -4.366 -1.779 -0.066 -0.109 0.097 6.718 7.435 -8.231 1.026
O2 1.700 -3.197 -1.260 0.054 0.018 -0.014 1.343 -7.329 -1.766 0.017
C3 1.054 -2.179 -1.110 0.093 -0.104 -0.137 -3.344 11.087 5.585 1.115
C4 -0.339 -1.881 -1.164 0.039 -0.017 0.114 -0.918 -5.606 -3.429 0.166
C5 -0.958 -0.732 -0.922 0.013 -0.086 0.025 1.426 5.073 1.799 0.186
C6 -0.196 0.388 -0.259 0.065 0.018 0.050 -3.357 -3.262 -3.070 0.215
C7 -1.034 1.442 0.057 -0.084 -0.169 0.015 1.640 6.982 3.152 0.635
C8 -0.462 2.568 0.925 0.037 0.028 0.028 -1.571 -9.207 -4.740 0.224
S9 -1.207 3.876 1.179 0.105 -0.192 0.045 -4.429 7.337 -0.354 0.945
C10 -1.098 4.184 2.911 -0.018 -0.083 0.001 2.259 -0.727 -0.949 -0.009
C11 1.144 0.252 -0.088 0.050 0.113 -0.058 -3.244 -7.589 -3.174 0.418
C12 1.725 -1.003 -0.296 0.029 0.058 0.053 -0.287 -2.731 -3.528 0.177
H13 0.593 -4.078 -2.905 0.033 -0.131 -0.049 -0.102 -0.164 2.402 0.050
H14 1.599 -4.964 -1.995 -0.028 0.112 0.000 3.257 -4.186 -0.004 0.280
H15 0.113 -4.553 -1.300 0.028 0.030 -0.038 -8.012 -2.320 5.929 0.260
H16 -1.046 -2.694 -1.671 -0.078 -0.071 0.095 1.548 1.540 0.976 0.069
H17 -1.946 -0.387 -1.255 0.068 0.103 -0.069 0.242 -1.058 0.325 0.057
H18 -1.927 1.826 -0.474 -0.013 0.052 -0.046 0.311 -1.127 0.250 0.037
H19 0.361 2.359 1.445 -0.073 -0.052 0.010 3.387 -1.007 1.954 0.088
H20 -1.365 5.128 3.204 0.110 -0.116 0.031 -1.114 2.385 0.193 0.197
H21 -1.629 3.469 3.412 -0.011 -0.030 -0.048 -1.388 -1.747 1.427 0.000
H22 -0.063 4.119 3.170 -0.042 -0.116 0.009 0.771 -0.306 0.365 -0.003
H23 1.670 0.823 0.408 -0.020 -0.094 -0.021 4.959 6.187 4.383 0.386
H24 2.799 -1.175 -0.238 0.058 0.063 -0.099 -0.099 0.341 0.508 0.017

Sum of the work: 6.553 eV. Energy above the relaxed shape: 6.466 eV

CSCC(=S)Oc1ccccc1:

atom x y z dx dy dz Fx Fy Fz work
C1 2.652 0.415 2.901 0.013 0.023 0.037 -2.839 -0.699 1.234 0.004
S2 1.610 -1.061 2.660 -0.035 0.042 -0.073 1.213 -0.770 0.097 0.041
C3 -0.033 -0.399 2.636 -0.017 -0.022 -0.072 0.542 1.391 5.262 0.209
C4 -0.340 0.214 1.428 -0.045 -0.018 0.059 -0.496 1.406 -4.638 0.138
S5 -0.115 1.773 1.010 -0.005 -0.035 -0.001 -0.112 -0.037 0.219 -0.001
O6 -0.757 -0.748 0.521 -0.068 -0.019 0.006 0.519 0.102 0.759 0.016
C7 -0.843 -0.463 -0.838 -0.016 -0.055 -0.002 0.983 0.847 -0.111 0.031
C8 0.332 -0.410 -1.660 0.033 0.002 -0.018 -1.943 -0.237 2.143 0.052
C9 0.125 -0.130 -2.995 -0.021 0.034 0.005 4.313 -0.940 -0.620 0.063
C10 -1.080 0.061 -3.513 0.038 -0.018 0.017 -3.822 0.913 -1.845 0.097
C11 -2.215 0.057 -2.650 0.019 -0.016 0.051 -1.765 0.282 -3.191 0.100
C12 -2.127 -0.181 -1.309 -0.034 -0.009 0.030 2.750 -0.357 -1.391 0.066
H13 2.576 0.946 2.022 0.065 -0.084 0.029 -0.428 1.841 -1.512 0.113
H14 3.605 0.066 2.913 -0.069 0.003 -0.012 2.805 -1.208 0.445 0.101
H15 2.397 0.940 3.829 0.013 -0.004 0.063 0.042 0.027 -0.473 0.015
H16 -0.035 0.386 3.551 0.067 0.015 0.060 -0.506 -1.807 -2.122 0.094
H17 -0.711 -1.210 2.785 -0.008 -0.009 -0.107 -0.338 -0.621 0.529 0.024
H18 1.302 -0.588 -1.200 0.035 0.018 0.003 -0.248 0.027 -0.245 0.004
H19 1.026 -0.195 -3.670 0.013 -0.030 -0.026 -1.053 0.330 0.755 0.022
H20 -1.239 0.252 -4.632 -0.007 -0.015 -0.044 0.303 -0.356 1.903 0.040
H21 -3.243 0.179 -3.179 -0.028 -0.080 -0.068 1.848 -0.063 1.243 0.066
H22 -2.956 -0.197 -0.711 -0.012 -0.017 -0.037 -1.769 -0.068 1.557 0.018

Sum of the work: 1.313 eV. Energy above the relaxed shape: 1.309 eV

C[S@@](=O)C/N=C/Br:

atom x y z dx dy dz Fx Fy Fz work
C1 0.981 0.504 1.527 -0.034 -0.025 0.002 0.542 1.834 -1.341 0.033
S2 -0.499 -0.351 1.327 0.015 0.036 0.008 -1.943 -1.278 -0.664 0.040
O3 -1.598 0.573 0.919 -0.039 -0.030 -0.045 0.475 0.288 0.395 0.022
C4 -0.102 -1.140 -0.296 -0.020 0.076 -0.039 0.494 -4.081 2.168 0.202
N5 0.358 -0.232 -1.202 0.077 0.002 0.043 -4.642 3.877 -4.007 0.261
C6 -0.744 0.383 -1.811 -0.059 0.026 -0.015 5.470 -1.522 1.388 0.192
Br7 -0.381 1.700 -3.108 -0.016 -0.052 -0.086 -0.222 -0.277 0.418 0.009
H8 0.915 1.120 2.379 0.022 0.004 -0.052 -0.328 0.578 1.256 0.035
H9 1.090 1.210 0.675 -0.072 0.036 0.011 0.339 -0.746 0.364 0.024
H10 1.785 -0.180 1.680 -0.055 -0.008 0.041 0.598 -0.495 -0.272 0.020
H11 0.678 -1.927 -0.107 -0.065 -0.030 -0.043 -0.239 0.830 0.150 0.008
H12 -0.972 -1.815 -0.515 0.013 -0.035 -0.011 0.097 1.191 -0.050 0.020
H13 -1.764 0.114 -1.680 -0.022 -0.040 -0.028 -0.639 -0.198 0.195 -0.008

Sum of the work: 0.858 eV. Energy above the relaxed shape: 0.918 eV